## Isomers of C8H13NOS (computed, gas phase, 298.15 K, from a machine-learned potential, ±0.9 kJ/mol)

isomer: enthalpy above the lowest of these (kJ/mol)
- C#C[C@@H]1SCNC[C@@H]1OCC: 0.5
- C#C[C@@H]1SCNC[C@H]1OCC: 0.0